Computed geometry (isolated molecules, Å, at the energy minimum)

15
C5H9Cl
Cl 1.0892 -2.1370 0.0783
H -0.8366 1.3237 3.2275
C 0.1508 0.5253 1.5472
H -0.6109 -0.1062 -2.4707
C 0.3532 0.4825 0.0659
H 1.0964 -0.5677 -2.3828
H 1.3938 0.7037 -0.1842
C -0.7166 1.3334 2.1541
H 0.7473 -0.1604 2.1368
H -0.2694 1.2453 -0.4086
C -0.0072 -0.8573 -0.5606
C 0.0895 -0.8397 -2.0698
H -1.3267 2.0288 1.5919
H -1.0021 -1.1590 -0.2396
H -0.1507 -1.8153 -2.4853

Structure: C=CC[C@@H](C)Cl

14
C5H7ClO
Cl 0.5809 0.1483 -2.3922
H 0.9229 -1.2889 0.1019
H 1.4126 2.2454 2.1778
H -1.1224 0.7297 -0.9067
C 0.8263 1.3870 1.8850
C -0.5070 -0.1663 -1.0021
C 1.0504 0.7565 0.7335
C 0.2678 -0.4332 0.2739
H 0.0544 1.0546 2.5667
O -1.6362 -2.2584 -0.7013
H -0.4541 -0.7288 1.0363
H -1.8269 -1.2370 -2.4287
H 1.8317 1.1106 0.0719
C -1.4005 -1.3197 -1.4161

Structure: C=CC[C@@H](Cl)C=O

16
C6H8ClN
H -2.6236 -0.0961 -0.4139
H -0.8170 -0.2213 -2.0937
H 1.8277 -0.0761 2.6043
C -1.6027 0.1391 -0.1202
Cl -0.9457 -2.2936 -1.0346
H 1.4643 -0.7867 -1.4511
H -1.4439 -0.2276 0.8929
H 1.5884 1.3033 1.3966
C 1.2202 -0.6399 0.6677
C -1.4232 1.5909 -0.1284
C 0.8447 -0.2533 -0.7292
H 1.0151 0.8158 -0.8726
N -1.2489 2.7333 -0.1569
H 1.1973 -1.6968 0.9047
C -0.6146 -0.5325 -1.0719
C 1.5618 0.2416 1.6064

Structure: C=CC[C@@H](Cl)CC#N

18
C6H9ClO2
H 0.8853 0.5799 2.2286
C -0.1911 -1.6542 -1.7684
H 3.1843 1.5640 -0.2263
H -0.9498 0.7549 -1.1184
O 2.7348 0.9281 0.3448
C 0.6215 0.3384 1.1985
H 0.9286 -0.6921 1.0255
H -1.1597 1.5376 1.1561
H -1.3734 -2.1313 -0.1097
H -2.4488 0.1678 -0.4014
C -0.8719 0.5038 0.9880
C -1.3632 0.0598 -0.3867
O 0.9950 2.1517 -0.3543
C -0.9800 -1.3427 -0.7408
Cl -1.7124 -0.4405 2.2693
H 0.0598 -2.6803 -1.9948
C 1.4265 1.2421 0.3060
H 0.2146 -0.8872 -2.4160

Structure: C=CC[C@@H](Cl)CC(=O)O